Computed positions (Å), relaxed molecules. Atoms in no particular order

atom x y z
C1 -0.306 -1.140 -0.238
C2 -0.439 1.218 0.243
H3 -2.403 2.027 0.472
C4 0.489 -2.391 -0.550
H5 0.133 -3.222 0.058
C6 -1.692 -1.227 -0.206
H7 1.713 3.601 0.676
H8 -2.181 -2.178 -0.377
N9 3.060 -2.103 -0.159
O10 0.084 2.446 0.477
H11 -3.526 -0.151 0.075
H12 1.903 2.293 -0.513
C13 1.496 2.559 0.464
C14 -1.831 1.133 0.271
C15 1.925 -2.245 -0.331
C16 -2.448 -0.086 0.048
H17 1.405 0.133 -0.032
H18 1.950 1.928 1.229
H19 0.340 -2.676 -1.593
C20 0.326 0.081 -0.012

Bonds of each atom but hydrogen, with their lengths:
C1: C4 1.515, C6 1.389, C20 1.393
C2: O10 1.355, C14 1.395, C20 1.394
C4: C1 1.515, H5 1.089, C15 1.460, H19 1.091
C6: C1 1.389, H8 1.083, C16 1.392
N9: C15 1.157
O10: C2 1.355, C13 1.417
C13: H7 1.085, O10 1.417, H12 1.091, H18 1.091
C14: C2 1.395, H3 1.080, C16 1.384
C15: C4 1.460, N9 1.157
C16: C6 1.392, H11 1.080, C14 1.384
C20: C1 1.393, C2 1.394, H17 1.080

Triple bond: N9#C15
Aromatic bonds: C1:C6, C1:C20, C2:C14, C2:C20, C6:C16, C14:C16

SMILES: COc1cccc(CC#N)c1

Atoms in the order of the SMILES: C13, O10, C2, C14, C16, C6, C1, C4, C15, N9, C20


atom x y z
H1 0.132 1.041 1.688
N2 -1.552 -1.660 0.321
C3 0.893 0.075 -0.074
O4 -0.924 -1.174 2.537
H5 0.233 1.232 -2.474
O6 -1.540 -1.192 -0.812
H7 -1.012 1.039 0.327
O8 1.493 -0.962 0.121
H9 2.606 0.777 -2.116
Si10 1.353 1.250 -1.517
H11 1.496 2.610 -0.960
O12 -2.035 -2.710 0.670
C13 -0.880 -0.783 1.428
C14 -0.264 0.455 0.860

Bonds of each atom but hydrogen, with their lengths:
N2: O6 1.226, O12 1.207, C13 1.564
C3: O8 1.214, Si10 1.917, C14 1.535
O4: C13 1.177
O6: N2 1.226
O8: C3 1.214
Si10: C3 1.917, H5 1.473, H9 1.467, H11 1.477
O12: N2 1.207
C13: N2 1.564, O4 1.177, C14 1.495
C14: H1 1.089, C3 1.535, H7 1.088, C13 1.495

Double bonds: N2=O6, C3=O8, O4=C13

SMILES: O=C([SiH3])CC(=O)[N+](=O)[O-]

Atoms in the order of the SMILES: O8, C3, Si10, C14, C13, O4, N2, O6, O12